Calculated isomers (gas phase, 298.15 K):

C7H11BN2O4S (±3 kJ/mol)

| isomer | enthalpy above the lowest of these (kJ/mol) |
| --- | --- |
| Cc1cc(B(O)O)c(S(N)(=O)=O)cc1N | 0 |
| CS(=O)(=O)c1cc(CN)cnc1B(O)O | 92 |

C14H16N4O3 (±1.3 kJ/mol)

| isomer | enthalpy above the lowest of these (kJ/mol) |
| --- | --- |
| CO[C@H]1CCCN[C@@H]1C(=O)Oc1cccc2cnnnc12 | 0 |
| CO[C@H]1CCCN[C@H]1C(=O)Oc1cccc2cnnnc12 | 3 |

C3H10N4S (±1.5 kJ/mol)

| isomer | enthalpy above the lowest of these (kJ/mol) |
| --- | --- |
| NCNC(=S)NCN | 0 |
| CN(C)NC(=S)NN | 187 |

C13H19N (±1 kJ/mol)

| isomer | enthalpy above the lowest of these (kJ/mol) |
| --- | --- |
| CC(C)C/C=N/CCc1ccccc1 | 0 |
| CC(C)C/C=N\CCc1ccccc1 | 14 |

C10H12ClN (±0.9 kJ/mol)

| isomer | enthalpy above the lowest of these (kJ/mol) |
| --- | --- |
| CN(C)c1cccc(/C=C/Cl)c1 | 0 |
| CN(C)c1cccc(/C=C\Cl)c1 | 3 |

C7H12OSSi (±0.8 kJ/mol)

| isomer | enthalpy above the lowest of these (kJ/mol) |
| --- | --- |
| C=C[C@H]([SiH3])S/C=C/C(C)=O | 0 |
| C=C[C@H]([SiH3])S/C=C\C(C)=O | 7 |

C6H9NO3 (±1.9 kJ/mol)

| isomer | enthalpy above the lowest of these (kJ/mol) |
| --- | --- |
| CC(=O)/C=C\[C@H](O)C(N)=O | 0 |
| CC(=O)N[C@H](O)/C=C/C=O | 38 |
| NC[C@H](C=O)/C=C\C(=O)O | 43 |
| C=CO[C@H](O)/C=C/C(N)=O | 98 |
| CO[C@H](C=O)/C=C\C(N)=O | 100 |
| NC(=O)[C@H](O)/C=C\[C@@H]1CO1 | 134 |
| NC(=O)/C=C/[C@H](O)[C@H]1CO1 | 135 |
| O=[N+]([O-])/C=C/[C@H](O)C1CC1 | 416 |

C11H14FNO (±1 kJ/mol)

| isomer | enthalpy above the lowest of these (kJ/mol) |
| --- | --- |
| COCN(C)/C=C/c1ccc(F)cc1 | 0 |
| COCN(C)/C=C\c1ccc(F)cc1 | 20 |